Bond lengths and angles (computed, gas phase, atoms numbered as in the SMILES, hydrogens last)

**FC(F)/C=C\c1cccc(OC(F)(F)F)c1**

bond: length (Å)
F1-C2: 1.359
C2-F3: 1.366
C2-C4: 1.489
C4=C5: 1.337
C5-C6: 1.471
C6:C7: 1.399
C7:C8: 1.388
C8:C9: 1.391
C9:C10: 1.384
C10-O11: 1.399
O11-C12: 1.348
C12-F13: 1.334
C12-F14: 1.334
C12-F15: 1.318
C10:C16: 1.385
C16:C6: 1.397

angle: value (degrees)
F1-C2-F3: 106.5
F1-C2-C4: 109.0
F3-C2-C4: 110.8
C2-C4-C5: 125.1
C4-C5-C6: 126.8
C5-C6-C7: 119.1
C5-C6-C16: 122.0
C7-C6-C16: 118.9
C6-C7-C8: 120.9
C7-C8-C9: 120.3
C8-C9-C10: 118.4
C9-C10-O11: 118.8
C9-C10-C16: 122.3
O11-C10-C16: 118.7

**C=C[C@H](N=C=O)C(F)F**

bond: length (Å)
C1=C2: 1.329
C2-C3: 1.500
C3-N4: 1.441
N4=C5: 1.209
C5=O6: 1.166
C3-C7: 1.522
C7-F8: 1.356
C7-F9: 1.355

angle: value (degrees)
C1-C2-C3: 124.2
C2-C3-N4: 111.4
C2-C3-C7: 110.3
N4-C3-C7: 108.9
C3-N4-C5: 132.0
N4-C5-O6: 172.7
C3-C7-F8: 109.5
C3-C7-F9: 109.2
F8-C7-F9: 107.3

**C1N[C@H]2CC[C@H]3CC[C@H]3[C@@H]2CS1**

bond: length (Å)
C1-N2: 1.448
N2-C3: 1.461
C3-C4: 1.540
C4-C5: 1.530
C5-C6: 1.515
C6-C7: 1.544
C7-C8: 1.547
C8-C9: 1.548
C9-C10: 1.527
C10-C11: 1.525
C11-S12: 1.805
S12-C1: 1.803
C10-C3: 1.531
C9-C6: 1.553

angle: value (degrees)
N2-C1-S12: 110.8
C1-N2-C3: 113.6
N2-C3-C4: 108.2
N2-C3-C10: 111.3
C4-C3-C10: 111.8
C3-C4-C5: 113.5
C4-C5-C6: 110.4
C5-C6-C7: 114.9
C5-C6-C9: 109.3
C7-C6-C9: 88.9
C6-C7-C8: 89.1
C7-C8-C9: 88.9
C8-C9-C10: 119.3
C8-C9-C6: 88.7

**C1N[C@H]2CC[C@H]3CC[C@@H]3[C@H]2CS1**

bond: length (Å)
C1-N2: 1.449
N2-C3: 1.463
C3-C4: 1.537
C4-C5: 1.540
C5-C6: 1.509
C6-C7: 1.543
C7-C8: 1.560
C8-C9: 1.543
C9-C10: 1.508
C10-C11: 1.525
C11-S12: 1.807
S12-C1: 1.803
C10-C3: 1.550
C9-C6: 1.525

angle: value (degrees)
N2-C1-S12: 111.1
C1-N2-C3: 113.1
N2-C3-C4: 108.6
N2-C3-C10: 110.2
C4-C3-C10: 112.9
C3-C4-C5: 115.1
C4-C5-C6: 105.1
C5-C6-C7: 131.4
C5-C6-C9: 112.0
C7-C6-C9: 87.4
C6-C7-C8: 86.4
C7-C8-C9: 86.1
C8-C9-C10: 130.2
C8-C9-C6: 87.7